**Computed proton affinities (isolated molecules, 298.15 K, from a machine-learned potential, ±0.5 kcal/mol)**

O=Cc1cc([N+](=O)[O-])on1:

ion formed	atom	proton affinity (kcal/mol)
O=Cc1cc([N+](=O)[O-])o[nH+]1	N	181.1
O=[N+]([O-])c1cc(C=[OH+])no1	O	173.2

O=[N+]([O-])c1cc(-c2ccccc2)on1:

ion formed	atom	proton affinity (kcal/mol)
O=[N+]([O-])c1cc(-c2ccccc2)o[nH+]1	N	198.0

O=[N+]([O-])c1cc(C(F)(F)F)no1:

ion formed	atom	proton affinity (kcal/mol)
O=[N+]([O-])c1cc(C(F)(F)F)[nH+]o1	N	177.9

O=[N+]([O-])c1cc(C2CC2)no1:

ion formed	atom	proton affinity (kcal/mol)
O=[N+]([O-])c1cc(C2CC2)[nH+]o1	N	197.8

O=[N+]([O-])c1cc(CO)no1:

ion formed	atom	proton affinity (kcal/mol)
O=[N+]([O-])c1cc(CO)[nH+]o1	N	195.9
O=[N+]([O-])c1cc(C[OH2+])no1	O	177.7

O=[N+]([O-])c1cc(Cc2ccccc2)no1:

ion formed	atom	proton affinity (kcal/mol)
O=[N+]([O-])c1cc(Cc2ccccc2)[nH+]o1	N	199.4

O=[N+]([O-])c1cc(F)no1:

ion formed	atom	proton affinity (kcal/mol)
O=[N+]([O-])c1cc(F)[nH+]o1	N	179.4

O=[N+]([O-])c1cc(F)on1:

ion formed	atom	proton affinity (kcal/mol)
O=[N+]([O-])c1cc(F)o[nH+]1	N	181.7